Calculated dissociation curves (isolated molecules, molecules kept rigid in the shapes that they have in contact, zero with the same shapes far apart, from a machine-learned potential, ±0.1 kcal/mol)

C=C(C)BC and formaldehyde (C=O), C···C:

| distance (Å) | interaction energy (kcal/mol) |
| --- | --- |
| 3.15 | -1.0 |
| 3.35 | -2.2 |
| 3.55 | -2.4 |
| 3.75 | -2.3 |
| 3.95 | -2.0 |
| 4.25 | -1.5 |
| 4.55 | -1.1 |
| 5.05 | -0.7 |
| 5.55 | -0.4 |
| 6.55 | -0.2 |
| 7.55 | -0.1 |
| 9.55 | 0.0 |

butane (CCCC) and [SiH4], C···Si:

| distance (Å) | interaction energy (kcal/mol) |
| --- | --- |
| 3.51 | -0.6 |
| 3.71 | -1.4 |
| 3.91 | -1.6 |
| 4.11 | -1.5 |
| 4.31 | -1.3 |
| 4.61 | -1.0 |
| 4.91 | -0.7 |
| 5.41 | -0.4 |
| 5.91 | -0.2 |
| 6.91 | -0.1 |
| 7.91 | 0.0 |
| 9.91 | 0.0 |

CN(C)CC#N and fluoromethane (CF), C···C:

| distance (Å) | interaction energy (kcal/mol) |
| --- | --- |
| 3.15 | -1.9 |
| 3.35 | -3.7 |
| 3.55 | -4.2 |
| 3.75 | -3.9 |
| 3.95 | -3.5 |
| 4.25 | -2.8 |
| 4.55 | -2.1 |
| 5.05 | -1.4 |
| 5.55 | -0.9 |
| 6.55 | -0.5 |
| 7.55 | -0.3 |
| 9.55 | -0.1 |

C/C=C/CCO and uracil (O=c1cc[nH]c(=O)[nH]1), O···H:

| distance (Å) | interaction energy (kcal/mol) |
| --- | --- |
| 1.47 | -6.0 |
| 1.67 | -11.6 |
| 1.87 | -12.9 |
| 2.07 | -12.2 |
| 2.27 | -10.8 |
| 2.57 | -8.4 |
| 2.87 | -6.3 |
| 3.37 | -3.8 |
| 3.87 | -2.4 |
| 4.87 | -1.0 |
| 5.87 | -0.5 |
| 7.87 | -0.2 |

CC(=N)P(C)C and formaldehyde (C=O), N···C:

| distance (Å) | interaction energy (kcal/mol) |
| --- | --- |
| 2.88 | -3.1 |
| 3.08 | -4.8 |
| 3.28 | -5.2 |
| 3.48 | -5.0 |
| 3.68 | -4.5 |
| 3.98 | -3.7 |
| 4.28 | -2.9 |
| 4.78 | -1.9 |
| 5.28 | -1.3 |
| 6.28 | -0.6 |
| 7.28 | -0.3 |
| 9.28 | -0.1 |

C#CC=C=C and fluoroform (FC(F)F), C···C:

| distance (Å) | interaction energy (kcal/mol) |
| --- | --- |
| 3.17 | -1.9 |
| 3.37 | -3.3 |
| 3.57 | -3.6 |
| 3.77 | -3.4 |
| 3.97 | -3.0 |
| 4.27 | -2.4 |
| 4.57 | -1.8 |
| 5.07 | -1.1 |
| 5.57 | -0.7 |
| 6.57 | -0.3 |
| 7.57 | -0.1 |
| 9.57 | 0.0 |